Enthalpies of isomers, computed (gas phase, 298.15 K)

C6H9NO (±0.18 kcal/mol)

{"isomer": "C=C/C=N/C[C@H]1CO1", "enthalpy_above_the_lowest_of_these_kcal_per_mol": 0.0}
{"isomer": "C=C/C=N\\C[C@H]1CO1", "enthalpy_above_the_lowest_of_these_kcal_per_mol": 3.2}

C10H10O3 (±0.2 kcal/mol)

{"isomer": "O=C[C@H](/C=C/c1ccco1)[C@@H]1CO1", "enthalpy_above_the_lowest_of_these_kcal_per_mol": 0.0}
{"isomer": "O=C[C@H](/C=C/c1ccco1)[C@H]1CO1", "enthalpy_above_the_lowest_of_these_kcal_per_mol": 0.2}
{"isomer": "O=C[C@H](/C=C\\c1ccco1)[C@@H]1CO1", "enthalpy_above_the_lowest_of_these_kcal_per_mol": 0.4}
{"isomer": "O=C[C@H](/C=C\\c1ccco1)[C@H]1CO1", "enthalpy_above_the_lowest_of_these_kcal_per_mol": 0.7}

C12H19N3Si (±0.7 kcal/mol)

{"isomer": "C[Si](C)(C)Cc1cccc2c(CN)n[nH]c12", "enthalpy_above_the_lowest_of_these_kcal_per_mol": 0.0}
{"isomer": "C#C/C=C(\\C[Si](C)(C)c1cnn[nH]1)C(C)C", "enthalpy_above_the_lowest_of_these_kcal_per_mol": 63.1}

C14H14N2O (±0.7 kcal/mol)

{"isomer": "CC(=O)Nc1cnccc1Cc1ccccc1", "enthalpy_above_the_lowest_of_these_kcal_per_mol": 0.0}
{"isomer": "O=C(Cc1ccccc1)NCc1ccncc1", "enthalpy_above_the_lowest_of_these_kcal_per_mol": 3.1}
{"isomer": "c1ccc(COc2nncc3c2CCC3)cc1", "enthalpy_above_the_lowest_of_these_kcal_per_mol": 36.0}
{"isomer": "C#CCCC(=O)N(C)Cc1ccc(C#N)cc1", "enthalpy_above_the_lowest_of_these_kcal_per_mol": 50.7}

C11H21NO3 (±0.2 kcal/mol)

{"isomer": "CCO[C@]1(CC)CCCNC[C@@H]1C(=O)O", "enthalpy_above_the_lowest_of_these_kcal_per_mol": 0.0}
{"isomer": "CCO[C@]1(CC)CCCNC[C@H]1C(=O)O", "enthalpy_above_the_lowest_of_these_kcal_per_mol": 2.0}

C4H7NO3 (±0.18 kcal/mol)

{"isomer": "N[C@H]1O[C@@H]1CC(=O)O", "enthalpy_above_the_lowest_of_these_kcal_per_mol": 0.0}
{"isomer": "N[C@H]1O[C@H]1CC(=O)O", "enthalpy_above_the_lowest_of_these_kcal_per_mol": 1.2}

C6H8O3S (±0.2 kcal/mol)

{"isomer": "COC(=O)/C=C/C(=O)CS", "enthalpy_above_the_lowest_of_these_kcal_per_mol": 0.0}
{"isomer": "COC(=O)/C=C\\C(=O)CS", "enthalpy_above_the_lowest_of_these_kcal_per_mol": 2.1}

C9H10F4N2O3 (±0.3 kcal/mol)

{"isomer": "OC[C@H]1OC[C@@H](C(F)F)c2nnoc2[C@H]1C(F)F", "enthalpy_above_the_lowest_of_these_kcal_per_mol": 0.0}
{"isomer": "OC[C@H]1OC[C@H](C(F)F)c2nnoc2[C@H]1C(F)F", "enthalpy_above_the_lowest_of_these_kcal_per_mol": 1.0}
{"isomer": "OC[C@H]1OC[C@@H](C(F)F)c2nnoc2[C@@H]1C(F)F", "enthalpy_above_the_lowest_of_these_kcal_per_mol": 1.6}
{"isomer": "OC[C@H]1OC[C@H](C(F)F)c2nnoc2[C@@H]1C(F)F", "enthalpy_above_the_lowest_of_these_kcal_per_mol": 1.8}